**Bond lengths and angles of O/N=C\c1cnnnc1CCCc1ncsn1, computed (isolated molecules, atoms numbered as in the SMILES, hydrogens last)**

| bond | length (Å) |
| --- | --- |
| O1-N2 | 1.396 |
| N2=C3 | 1.279 |
| C3-C4 | 1.474 |
| C4:C5 | 1.390 |
| C5:N6 | 1.329 |
| N6:N7 | 1.329 |
| N7:N8 | 1.312 |
| N8:C9 | 1.346 |
| C9-C10 | 1.502 |
| C10-C11 | 1.532 |
| C11-C12 | 1.530 |
| C12-C13 | 1.494 |
| C13:N14 | 1.372 |
| N14:C15 | 1.305 |
| C15:S16 | 1.707 |
| S16:N17 | 1.648 |
| C9:C4 | 1.389 |
| N17:C13 | 1.317 |

| angle | value (degrees) |
| --- | --- |
| O1-N2-C3 | 112.2 |
| N2-C3-C4 | 126.8 |
| C3-C4-C5 | 122.2 |
| C3-C4-C9 | 123.0 |
| C5-C4-C9 | 114.8 |
| C4-C5-N6 | 122.9 |
| C5-N6-N7 | 119.2 |
| N6-N7-N8 | 121.3 |
| N7-N8-C9 | 121.2 |
| N8-C9-C10 | 114.5 |
| N8-C9-C4 | 120.6 |
| C10-C9-C4 | 124.9 |
| C9-C10-C11 | 113.0 |
| C10-C11-C12 | 114.0 |